## Reaction enthalpies from bond strengths (computed, gas phase, 298.15 K, bond dissociation enthalpies in kcal/mol, ±0.6 kcal/mol)

CC(=O)COC(=O)COC(C)=O + water, O → CC(=O)CO + CC(=O)OCC(=O)O
Broken: C-O in CC(=O)COC(=O)COC(C)=O 84.6, O-H in water, O 118.6
Formed: C-O in CC(=O)CO 90.4, O-H in CC(=O)OCC(=O)O 111.3
ΔH = 203.2 - 201.7 = 1.5 kcal/mol

CC(=O)NCC(=O)OCC(C)C + hydrogen bromide, Br → CC(=O)NCBr + CC(C)COC=O
Broken: C-C in CC(=O)NCC(=O)OCC(C)C 87.3, Br-H in hydrogen bromide, Br 87.2
Formed: C-Br in CC(=O)NCBr 64.5, C-H in CC(C)COC=O 98.8
ΔH = 174.5 - 163.3 = 11.2 kcal/mol

CC(=O)NCC(=O)OCCN + hydrogen, [H][H] → ammonia, N + CCOC(=O)CNC(C)=O
Broken: N-C in CC(=O)NCC(=O)OCCN 87.3, H-H in hydrogen, [H][H] 104.1
Formed: N-H in ammonia, N 107.2, C-H in CCOC(=O)CNC(C)=O 103.1
ΔH = 191.4 - 210.3 = -18.9 kcal/mol